Bonds broken and formed (calculated, gas phase, 298.15 K, bond dissociation enthalpies in kJ/mol, ±1.8 kJ/mol):

CSC1OC1C + Cl -> CSC1OC1CCl + [H][H]: ΔH 74 kJ/mol
  broken: C-H in CSC1OC1C 417, Cl-H in Cl 431
  formed: C-Cl in CSC1OC1CCl 339, H-H in [H][H] 435